Calculated heats of reaction (gas phase, 298.15 K, ±3 kJ/mol):

| reaction | type | ΔH (kJ/mol) |
| --- | --- | --- |
| COC(=O)C1CCC(S)CC1 + chlorine (ClCl) → COC(=O)C1CCC(S)C(Cl)C1 + hydrogen chloride (Cl) | chlorination of a saturated carbon | -129.5 |
| COC(=O)C1CCC(S)CC1 + methane (C) → CC1CCC(S)CC1 + methyl formate (COC=O) | exchange of groups with methane | 35.9 |